Conformers (computed, isolated molecules, atoms numbered as in the SMILES, hydrogens last, machine-learned potential, ±0.1 kcal/mol):

c1cc(NCCS[C@H]2CCC[C@@H]3OCOC[C@H]32)ncn1:

conformer	shape	energy above the lowest (kcal/mol)
1	C2-C3-N4-C5 168°; C3-N4-C5-C6 -174°; N4-C5-C6-S7 52°; C5-C6-S7-C8 53°; C6-S7-C8-C9 62°; S7 on C8 axial; O13 on C12 equatorial; C16 on C17 equatorial; C11 on C12 equatorial; C8 on C17 equatorial	0.00
2	C2-C3-N4-C5 -178°; C3-N4-C5-C6 77°; N4-C5-C6-S7 179°; C5-C6-S7-C8 63°; C6-S7-C8-C9 50°; S7 on C8 axial; O13 on C12 equatorial; C16 on C17 equatorial; C11 on C12 equatorial; C8 on C17 equatorial	0.14
3	C2-C3-N4-C5 -16°; C3-N4-C5-C6 -175°; N4-C5-C6-S7 51°; C5-C6-S7-C8 55°; C6-S7-C8-C9 65°; S7 on C8 axial; O13 on C12 equatorial; C16 on C17 equatorial; C11 on C12 equatorial; C8 on C17 equatorial	0.72
4	C2-C3-N4-C5 169°; C3-N4-C5-C6 177°; N4-C5-C6-S7 63°; C5-C6-S7-C8 -168°; C6-S7-C8-C9 78°; S7 on C8 axial; O13 on C12 equatorial; C16 on C17 equatorial; C11 on C12 equatorial; C8 on C17 equatorial	1.37
5	C2-C3-N4-C5 169°; C3-N4-C5-C6 176°; N4-C5-C6-S7 63°; C5-C6-S7-C8 -170°; C6-S7-C8-C9 142°; S7 on C8 axial; O13 on C12 equatorial; C16 on C17 equatorial; C11 on C12 equatorial; C8 on C17 equatorial	1.60

c1cc(NCCS[C@H]2CCC[C@@H]3OCOC[C@@H]32)ncn1:

conformer	shape	energy above the lowest (kcal/mol)
1	C2-C3-N4-C5 -170°; C3-N4-C5-C6 -169°; N4-C5-C6-S7 -63°; C5-C6-S7-C8 154°; C6-S7-C8-C9 69°	0.00
2	C2-C3-N4-C5 173°; C3-N4-C5-C6 -72°; N4-C5-C6-S7 167°; C5-C6-S7-C8 -66°; C6-S7-C8-C9 104°	0.21
3	C2-C3-N4-C5 166°; C3-N4-C5-C6 -76°; N4-C5-C6-S7 -59°; C5-C6-S7-C8 -69°; C6-S7-C8-C9 102°	0.52
4	C2-C3-N4-C5 -175°; C3-N4-C5-C6 75°; N4-C5-C6-S7 -179°; C5-C6-S7-C8 -68°; C6-S7-C8-C9 97°	0.76

c1cc(NCN2CCC[C@H]3OCC[C@H]3CC2)ccn1:

conformer	shape	energy above the lowest (kcal/mol)
1	C2-C3-N4-C5 171°; C3-N4-C5-N6 76°; N4-C5-N6-C7 64°	0.00
2	C2-C3-N4-C5 -21°; C3-N4-C5-N6 -57°; N4-C5-N6-C7 165°	3.19
3	C2-C3-N4-C5 4°; C3-N4-C5-N6 -70°; N4-C5-N6-C7 170°	3.51
4	C2-C3-N4-C5 172°; C3-N4-C5-N6 77°; N4-C5-N6-C7 -164°	4.10
5	C2-C3-N4-C5 -26°; C3-N4-C5-N6 -83°; N4-C5-N6-C7 -67°	6.04

c1cc(NCN2CCC[C@H]3OCC[C@@H]3CC2)ccn1:

conformer	shape	energy above the lowest (kcal/mol)
1	C2-C3-N4-C5 -163°; C3-N4-C5-N6 60°; N4-C5-N6-C7 -166°	0.00
2	C2-C3-N4-C5 -165°; C3-N4-C5-N6 60°; N4-C5-N6-C7 64°	0.02
3	C2-C3-N4-C5 -13°; C3-N4-C5-N6 -63°; N4-C5-N6-C7 -62°	1.00
4	C2-C3-N4-C5 -18°; C3-N4-C5-N6 -57°; N4-C5-N6-C7 167°	1.50
5	C2-C3-N4-C5 16°; C3-N4-C5-N6 -79°; N4-C5-N6-C7 -64°	2.13

c1cc(NC/N=N/[C@H]2Cc3nncnc3CCN2)on1:

conformer	shape	energy above the lowest (kcal/mol)
1	C2-C3-N4-C5 159°; C3-N4-C5-N6 -68°; N4-C5-N6-N7 -150°; N6-N7-C8-C9 -145°	0.00
2	C2-C3-N4-C5 -19°; C3-N4-C5-N6 -71°; N4-C5-N6-N7 113°; N6-N7-C8-C9 96°	0.09
3	C2-C3-N4-C5 158°; C3-N4-C5-N6 -68°; N4-C5-N6-N7 142°; N6-N7-C8-C9 154°	1.59
4	C2-C3-N4-C5 -15°; C3-N4-C5-N6 -67°; N4-C5-N6-N7 124°; N6-N7-C8-C9 142°	2.31
5	C2-C3-N4-C5 -17°; C3-N4-C5-N6 -176°; N4-C5-N6-N7 -146°; N6-N7-C8-C9 115°	2.36

c1cc(NCc2ccc3cscc3c2)c2ncncc2n1:

conformer	shape	energy above the lowest (kcal/mol)
1	C2-C3-N4-C5 9°; C3-N4-C5-C6 -77°; N4-C5-C6-C7 171°	0.00
2	C2-C3-N4-C5 2°; C3-N4-C5-C6 -68°; N4-C5-C6-C7 -43°	0.36
3	C2-C3-N4-C5 0°; C3-N4-C5-C6 -66°; N4-C5-C6-C7 -45°	0.37
4	C2-C3-N4-C5 1°; C3-N4-C5-C6 -68°; N4-C5-C6-C7 -39°	0.40